Geometry and vibrations (calculated, isolated molecules, Å, at the energy minimum)

CO[SiH2]CN, C2H9NOSi:

14
CO[SiH2]CN
C 1.0365 -0.8987 1.9754
H -1.0351 1.5903 -1.8325
H -1.5550 -0.6186 -2.7102
O 0.6727 -0.5831 0.6442
H 1.4941 -1.8842 1.9769
Si -0.0220 0.8491 0.2482
H 1.7562 -0.1782 2.3693
H 0.9310 1.9646 0.4552
H 0.1610 -0.9152 2.6272
N -1.3367 -0.4807 -1.7332
H -0.8562 -1.3123 -1.4168
H -1.2055 1.0846 1.1031
C -0.4770 0.6944 -1.5492
H 0.4361 0.6880 -2.1576

Vibrational wavenumbers, cm⁻¹: 67, 83, 106, 157, 221, 272, 348, 592, 655, 734, 778, 790, 886, 936, 994, 1072, 1110, 1139, 1191, 1222, 1266, 1364, 1480, 1490, 1513, 1516, 1666, 2218, 2235, 2980, 3016, 3057, 3081, 3129, 3505, 3590
Zero-point energy: 301.8 kJ/mol
Entropy at 298.15 K (vibrations below 60 cm^-1 counted as 60): 364.5 J/(mol K)
Rotational constants (GHz): 7.964, 2.218, 1.878

CN[C@@H](O)S(=O)(=O)[C@H]1CO[C@@H]2CN(C(C)=O)CS[C@@H]21, C10H18N2O5S2:

37
CN[C@@H](O)S(=O)(=O)[C@H]1CO[C@@H]2CN(C(C)=O)CS[C@@H]21
H 6.1048 -1.0334 -2.4577
H -0.3431 -1.9812 0.6336
N 4.3057 -0.4696 -1.5740
O 3.3121 -1.5892 0.2254
H -2.2140 2.7556 0.6985
H 0.2701 -1.0973 -1.4751
O -4.8549 -0.6537 0.8923
C 3.1052 -1.0077 -1.0184
C 0.1212 -1.0016 0.7292
C -3.7919 0.0871 2.8970
C -3.4826 0.9502 -0.7654
H -2.2269 1.8506 2.2044
H -4.4924 -0.6082 3.3459
H 5.5173 -2.1317 -1.2113
O -0.7824 -0.1493 1.4266
C -0.9047 1.0746 0.7254
H -4.4336 0.5034 -1.0348
C 0.3441 -0.3755 -0.6610
H -0.0777 1.7451 0.9881
S -2.1992 -0.1311 -1.4603
H -2.7720 -0.2402 3.0924
N -3.3831 1.0462 0.6639
C 5.2172 -1.5072 -2.0484
H 1.0533 -1.0918 1.2830
H -0.4525 1.5486 -1.3664
H 2.6050 -1.7677 -1.6337
C -2.2057 1.7488 1.1240
H 4.7697 -2.1474 -2.8164
H 3.7654 -0.9249 0.7606
C -4.0566 0.1027 1.4132
O 2.2793 1.1124 0.3394
S 1.9473 0.3997 -0.8635
C -0.7464 0.7003 -0.7496
H -3.9288 1.0741 3.3369
H -3.3925 1.9452 -1.2000
H 4.0779 0.1853 -2.3117
O 1.9455 1.0788 -2.1321

Vibrational wavenumbers, cm⁻¹: 21, 32, 44, 58, 79, 100, 101, 112, 126, 162, 187, 198, 207, 219, 230, 246, 260, 307, 327, 341, 365, 395, 409, 436, 443, 497, 537, 573, 579, 602, 607, 658, 675, 708, 735, 750, 774, 788, 817, 820, 879, 907, 947, 957, 986, 996, 1015, 1043, 1061, 1062, 1080, 1086, 1119, 1143, 1147, 1158, 1174, 1209, 1217, 1224, 1235, 1251, 1271, 1286, 1298, 1305, 1310, 1319, 1326, 1359, 1364, 1381, 1392, 1406, 1416, 1431, 1446, 1465, 1469, 1480, 1494, 1496, 1506, 1512, 1520, 1531, 1740, 2990, 2999, 3008, 3043, 3054, 3065, 3075, 3084, 3091, 3108, 3130, 3130, 3148, 3152, 3164, 3173, 3534, 3757
Zero-point energy: 787.4 kJ/mol
Entropy at 298.15 K (vibrations below 60 cm^-1 counted as 60): 603.6 J/(mol K)
Rotational constants (GHz): 0.849, 0.163, 0.156

CN[C@@H](O)S(=O)(=O)[C@H]1CO[C@@H]2CN(C(C)=O)CS[C@H]21, C10H18N2O5S2:

37
CN[C@@H](O)S(=O)(=O)[C@H]1CO[C@@H]2CN(C(C)=O)CS[C@H]21
H -2.4456 -2.6741 0.9117
H -2.6238 1.1621 -1.5040
N 2.1337 2.8404 -2.0612
S -0.1103 1.6901 -1.5165
H -0.3682 -5.2978 -0.1796
H 1.3475 -2.1453 2.5209
H 3.8027 3.7001 -1.0386
O 1.5718 2.7936 0.2373
C 0.4511 -1.5953 2.2572
C -2.5207 1.1883 -0.4188
H 4.1095 2.1946 -1.9234
H 3.8720 3.6952 -2.8118
H -3.2190 1.9135 -0.0118
H -0.0066 -1.1493 3.1397
O -2.8403 -0.0907 0.1359
O 1.2098 -3.8926 1.1080
H -1.2889 -3.8710 -0.6846
N -0.4843 -2.4863 1.6274
H 2.1218 1.1442 -0.8966
O -0.0963 0.4300 -2.2028
H -1.1178 0.5894 1.8986
C -0.9166 -4.4316 0.1726
H 1.5735 3.6644 -2.2352
S 0.9695 -0.2400 1.1438
H -0.9688 2.4722 0.5030
H -2.2385 -1.5372 2.2395
O -0.6552 2.8557 -2.1573
H 1.6977 2.1593 0.9532
C 3.5556 3.1323 -1.9380
H -1.1937 -1.1254 -0.5999
H -1.7710 -4.7567 0.7642
C -1.7873 -1.9140 1.3181
C -1.6172 -0.7658 0.3445
C -0.7272 0.3312 0.9090
C -1.0569 1.5146 -0.0013
C 0.0367 -3.5959 0.9888
C 1.6013 2.0979 -0.9919

Vibrational wavenumbers, cm⁻¹: 26, 43, 68, 83, 95, 99, 119, 127, 140, 157, 194, 201, 210, 226, 250, 270, 289, 325, 331, 344, 354, 397, 406, 420, 440, 459, 494, 518, 561, 597, 600, 612, 646, 700, 713, 730, 739, 771, 818, 849, 905, 934, 956, 993, 998, 1012, 1026, 1035, 1050, 1059, 1084, 1102, 1132, 1151, 1155, 1166, 1174, 1190, 1198, 1233, 1236, 1251, 1270, 1278, 1288, 1297, 1316, 1330, 1336, 1345, 1368, 1378, 1396, 1401, 1407, 1426, 1442, 1459, 1464, 1479, 1498, 1500, 1512, 1514, 1524, 1537, 1743, 3013, 3026, 3028, 3047, 3052, 3065, 3066, 3085, 3098, 3124, 3130, 3140, 3142, 3159, 3172, 3175, 3548, 3748
Zero-point energy: 788.2 kJ/mol
Entropy at 298.15 K (vibrations below 60 cm^-1 counted as 60): 594.7 J/(mol K)
Rotational constants (GHz): 0.547, 0.218, 0.187

COc1ccc(/C=N/OC(=O)CCC(C)=O)cc1, C13H15NO4:

33
COc1ccc(/C=N/OC(=O)CCC(C)=O)cc1
C 5.2166 -4.2970 -0.2988
O -0.6533 1.9398 -1.0545
C -5.6915 3.2098 0.4309
C 2.4104 -2.3531 0.9251
H -5.2663 4.1194 0.0048
C -1.7477 2.4219 -0.3983
H -1.3789 1.7716 1.5910
H -6.5408 2.8863 -0.1619
H 5.6915 -5.1053 0.2458
H -6.0044 3.4416 1.4493
H 5.9478 -3.5126 -0.4992
H -2.3495 0.6741 0.6397
O -4.6859 1.1628 -0.2581
C 1.7719 -0.6775 -0.6907
H -3.7341 1.9288 2.3405
H 2.9369 -0.6428 -2.4869
C 1.5922 -1.3109 0.5488
C -3.4566 2.3736 1.3812
O 4.1770 -3.8230 0.5379
H 2.2862 -2.8499 1.8762
N -0.0290 0.8547 -0.3972
H -3.3168 3.4406 1.5469
H 4.8195 -4.6753 -1.2417
O -2.2958 3.3762 -0.8750
H 1.1351 0.8988 -2.0867
H 4.3997 -2.4992 -1.8339
C -4.6250 2.1523 0.4373
C 3.6219 -2.1768 -1.1600
C -2.1875 1.7266 0.8632
H 0.8054 -0.9712 1.2068
C 2.7883 -1.1221 -1.5280
C 3.4313 -2.7934 0.0717
C 0.9316 0.4313 -1.1264

Vibrational wavenumbers, cm⁻¹: 17, 26, 33, 47, 53, 82, 98, 122, 153, 156, 176, 227, 236, 258, 272, 278, 310, 366, 401, 434, 441, 461, 481, 528, 538, 549, 592, 626, 655, 663, 735, 763, 778, 816, 823, 851, 882, 906, 947, 957, 984, 992, 996, 1007, 1029, 1042, 1079, 1090, 1130, 1182, 1183, 1192, 1204, 1214, 1226, 1245, 1260, 1291, 1336, 1348, 1376, 1384, 1395, 1411, 1449, 1454, 1463, 1474, 1480, 1486, 1508, 1517, 1557, 1618, 1661, 1671, 1779, 1818, 3026, 3041, 3046, 3084, 3097, 3108, 3113, 3127, 3132, 3163, 3165, 3179, 3199, 3213, 3226
Zero-point energy: 689.0 kJ/mol
Entropy at 298.15 K (vibrations below 60 cm^-1 counted as 60): 578.6 J/(mol K)
Rotational constants (GHz): 1.390, 0.123, 0.117

C[C@@H]1NC(=O)[C@@H]1C(F)F, C5H7F2NO:

16
C[C@@H]1NC(=O)[C@@H]1C(F)F
H 1.1978 1.3322 -0.8028
F -1.3520 -1.0009 1.2577
H 1.8187 -0.4367 0.6444
O 0.6715 -2.5671 -1.0836
H -0.6727 2.1521 0.6157
H -1.0899 2.1912 -1.0978
C -0.0429 -0.8189 1.5704
C 0.3437 0.6908 -0.5812
C -0.8690 1.5331 -0.2580
C 0.7701 -0.4785 0.3559
N 0.1463 -0.3309 -1.6207
F 0.0136 0.2004 2.4720
C 0.5417 -1.3934 -0.8645
H -1.7393 0.9149 -0.0608
H 0.3088 -1.7256 2.0595
H -0.0463 -0.2628 -2.6061

Vibrational wavenumbers, cm⁻¹: 73, 83, 132, 180, 247, 298, 331, 387, 432, 529, 537, 672, 694, 765, 823, 901, 954, 1033, 1063, 1085, 1104, 1164, 1184, 1204, 1217, 1301, 1357, 1393, 1396, 1405, 1426, 1438, 1502, 1510, 1859, 3051, 3058, 3105, 3115, 3125, 3163, 3625
Zero-point energy: 322.5 kJ/mol
Entropy at 298.15 K (vibrations below 60 cm^-1 counted as 60): 385.1 J/(mol K)
Rotational constants (GHz): 2.247, 1.497, 1.119

Cc1ccc(CN)nn1, C6H9N3:

18
Cc1ccc(CN)nn1
H -1.3786 1.6544 -3.4810
H 1.1214 -2.6795 2.3913
N -1.0826 0.6554 0.7439
C 1.0157 -1.6323 2.6731
C 1.1913 -0.8107 0.2859
C -1.0929 1.6193 -1.4587
C 0.5213 -0.8170 1.5184
N -0.5820 -0.1053 1.7247
C 0.6807 -0.0318 -0.7191
H 0.3156 -1.5533 3.4991
N -1.0953 0.9869 -2.7772
C -0.4759 0.7061 -0.4350
H -1.7741 0.2368 -2.7980
H -0.4848 2.5232 -1.5280
H 1.1224 0.0220 -1.7030
H 2.0816 -1.4088 0.1470
H 1.9925 -1.2783 3.0024
H -2.0762 1.9127 -1.0859

Vibrational wavenumbers, cm⁻¹: 40, 59, 115, 207, 245, 312, 348, 408, 424, 481, 578, 653, 740, 771, 840, 842, 874, 985, 1007, 1009, 1061, 1066, 1074, 1109, 1173, 1180, 1260, 1272, 1308, 1379, 1412, 1420, 1479, 1496, 1499, 1511, 1597, 1640, 1664, 3033, 3046, 3076, 3111, 3157, 3186, 3214, 3506, 3594
Zero-point energy: 391.5 kJ/mol
Entropy at 298.15 K (vibrations below 60 cm^-1 counted as 60): 388.3 J/(mol K)
Rotational constants (GHz): 4.819, 0.998, 0.858